# Computed isomers (isolated molecules, 298.15 K)

## C12H20N2OS (±0.3 kcal/mol)

isomer: enthalpy above the lowest of these (kcal/mol)
CCO[C@H]1CCCC[C@H]1CNc1ccsn1: 1.1
CCO[C@H]1CCCC[C@@H]1CNc1ccsn1: 0.0

## C10H16N2O (±0.6 kcal/mol)

CCOc1cc(N)ccc1N(C)C: 24.1
CO[C@H](CN)Cc1ccc(N)cc1: 16.0
CCCN(C)c1ccnc(CO)c1: 15.4
CC(=O)Cc1cc(C(C)(C)C)n[nH]1: 9.3
N#C[C@@H]1CCC[C@@H](C(N)=O)CCC1: 0.0

## C14H22ClFN2O4S (±0.3 kcal/mol)

CC(=O)[C@H](F)[C@]1(C)O[C@@H](N)[C@@](Cl)(C(=O)N[C@]2(C)CCC[C@H]2S)O1: 4.8
CC(=O)[C@H](F)[C@]1(C)O[C@@H](N)[C@@](Cl)(C(=O)N[C@]2(C)CCC[C@@H]2S)O1: 3.6
CC(=O)[C@H](F)[C@@]1(C)O[C@H](N)[C@](Cl)(C(=O)N[C@@]2(C)CCC[C@H]2S)O1: 3.6
CC(=O)[C@H](F)[C@]1(C)O[C@@H](N)[C@](Cl)(C(=O)N[C@]2(C)CCC[C@@H]2S)O1: 0.0

## C6H8F3NO (±0.5 kcal/mol)

COC/C=C/C=N/C(F)(F)F: 38.7
CC/N=C/C=C/OC(F)(F)F: 29.9
NC/C=C/[C@H](C=O)C(F)(F)F: 27.8
OCC/C=C/C=N/C(F)(F)F: 27.4
CC(=O)NC/C=C/C(F)(F)F: 6.2
CC(=O)N/C=C\CC(F)(F)F: 0.0

## C8H15NO (±0.2 kcal/mol)

CC(=O)C/C=N\CC(C)C: 3.5
CC(=O)C/C=N/CC(C)C: 0.0

## C10H13F3N4O3S3 (±0.3 kcal/mol)

CCS[C@]1(OC(F)(F)F)C[C@@H](C(=O)N(CO)c2nnns2)CS1: 3.8
CCS[C@]1(OC(F)(F)F)C[C@H](C(=O)N(CO)c2nnns2)CS1: 0.0